# Geometry (computed, isolated molecules, Å, at the energy minimum)

## CCCNC(=O)OCOC(C)=O, C7H13NO4

25
CCCNC(=O)OCOC(C)=O C7H13NO4
C 2.975 0.679 -2.051
C 3.414 -0.383 -1.054
C 2.560 -0.399 0.208
N 1.167 -0.705 -0.052
C 0.223 0.254 -0.110
O 0.375 1.427 0.128
O -0.967 -0.306 -0.494
C -2.068 0.567 -0.464
O -2.624 0.618 0.835
C -3.470 -0.397 1.151
C -3.944 -0.259 2.565
O -3.778 -1.268 0.385
H 3.021 1.672 -1.607
H 1.948 0.511 -2.373
H 3.607 0.667 -2.937
H 3.382 -1.371 -1.520
H 4.450 -0.213 -0.755
H 2.576 0.578 0.687
H 2.947 -1.129 0.918
H 0.895 -1.629 -0.334
H -2.789 0.165 -1.165
H -1.756 1.579 -0.691
H -4.352 0.736 2.723
H -3.097 -0.378 3.238
H -4.692 -1.016 2.771

Rotational constants (GHz): 2.513, 0.363, 0.359

## CCCNC(=O)OCS, C5H11NO2S

20
CCCNC(=O)OCS C5H11NO2S
C -3.226 -0.392 -0.187
C -1.776 -0.580 0.232
C -1.140 0.739 0.646
N 0.254 0.613 1.021
C 1.213 0.530 0.076
O 1.046 0.691 -1.114
O 2.416 0.261 0.643
C 3.475 0.104 -0.295
S 3.476 -1.486 -1.139
H -3.299 0.295 -1.030
H -3.676 -1.336 -0.485
H -3.821 0.019 0.630
H -1.710 -1.287 1.062
H -1.195 -0.996 -0.592
H -1.194 1.449 -0.177
H -1.675 1.170 1.493
H 0.503 0.317 1.947
H 3.443 0.906 -1.024
H 4.387 0.150 0.290
H 2.501 -1.166 -1.997

Rotational constants (GHz): 2.878, 0.589, 0.535

## CCCNC(=O)OC[N+](=O)[O-], C5H10N2O4

21
CCCNC(=O)OC[N+](=O)[O-] C5H10N2O4
C 1.241 1.344 1.937
C 1.967 0.484 0.913
C 1.714 0.929 -0.521
N 0.310 0.880 -0.897
C -0.279 -0.298 -1.151
O 0.256 -1.371 -1.269
O -1.640 -0.113 -1.308
C -2.357 -1.289 -1.352
N -2.574 -1.838 0.045
O -3.300 -2.815 0.099
O -2.024 -1.290 0.979
H 1.483 1.032 2.951
H 0.160 1.263 1.823
H 1.519 2.394 1.835
H 3.044 0.521 1.088
H 1.664 -0.559 1.012
H 2.048 1.956 -0.667
H 2.259 0.295 -1.216
H -0.297 1.645 -0.666
H -3.346 -1.086 -1.744
H -1.850 -2.083 -1.890

Rotational constants (GHz): 2.030, 0.627, 0.546

## CCCOC(=O)NCC, C6H13NO2

22
CCCOC(=O)NCC C6H13NO2
C -0.293 3.810 0.546
C -0.665 2.339 0.668
C -0.491 1.625 -0.654
O -0.910 0.255 -0.572
C 0.010 -0.592 -0.057
O 1.138 -0.278 0.251
N -0.519 -1.831 0.078
C 0.326 -2.957 0.422
C 1.110 -3.501 -0.761
H 0.750 3.926 0.253
H -0.909 4.312 -0.202
H -0.433 4.328 1.493
H -1.703 2.235 0.989
H -0.038 1.852 1.414
H -1.128 2.062 -1.421
H 0.547 1.661 -0.982
H -1.413 -1.987 -0.350
H 1.008 -2.620 1.200
H -0.312 -3.727 0.852
H 1.732 -4.341 -0.452
H 1.756 -2.726 -1.168
H 0.438 -3.844 -1.547

Rotational constants (GHz): 5.189, 0.654, 0.636

## CCCOC(=O)NCC(C)(C)C, C9H19NO2

31
CCCOC(=O)NCC(C)(C)C C9H19NO2
C 1.447 2.433 2.599
C 0.054 2.834 2.137
C -1.020 1.878 2.613
O -0.778 0.539 2.153
C -1.176 0.292 0.884
O -1.761 1.084 0.180
N -0.826 -0.966 0.530
C -1.103 -1.503 -0.783
C 0.092 -1.484 -1.745
C -0.377 -2.093 -3.063
C 1.237 -2.316 -1.176
C 0.560 -0.050 -1.975
H 1.718 1.452 2.210
H 2.193 3.148 2.259
H 1.498 2.384 3.687
H 0.010 2.895 1.050
H -0.198 3.826 2.520
H -1.012 1.794 3.698
H -2.005 2.195 2.278
H -0.340 -1.514 1.216
H -1.453 -2.532 -0.669
H -1.918 -0.913 -1.200
H -0.712 -3.122 -2.923
H -1.205 -1.521 -3.485
H 0.434 -2.099 -3.792
H 0.921 -3.345 -0.991
H 2.073 -2.342 -1.874
H 1.604 -1.894 -0.239
H 1.403 -0.036 -2.667
H -0.241 0.562 -2.391
H 0.882 0.413 -1.042

Rotational constants (GHz): 1.727, 0.444, 0.418